Heats of reaction, computed (isolated molecules, 298.15 K, from a machine-learned potential, ±0.03 eV)

reaction	type	ΔH (eV)
O=S(=O)(O)OCc1ccccc1 + ClCl ⇌ O=S(=O)(O)OCc1ccccc1Cl + Cl	chlorination of the aromatic ring	-1.227
O=S(=O)(O)OCc1ccccc1 + O ⇌ O=S(=O)(O)O + OCc1ccccc1	hydrolysis of the sulfonate or sulfate	0.266
O=S(=O)(O)OCc1ccccc1 + O[N+](=O)[O-] ⇌ O=[N+]([O-])c1ccccc1COS(=O)(=O)O + O	nitration of the aromatic ring with nitric acid	-1.200
O=S(=O)(O)OCc1ccccc1 + C ⇌ COS(=O)(=O)O + Cc1ccccc1	exchange of groups with methane	0.222
O=S(=O)(O)OCc1ccccc1 + O[N+](=O)[O-] ⇌ O=[N+]([O-])c1ccc(COS(=O)(=O)O)cc1 + O	nitration of the aromatic ring with nitric acid	-1.232
O=S(=O)(O)OCc1ccccc1 + ClCl ⇌ O=S(=O)(O)OC(Cl)c1ccccc1 + Cl	chlorination of a saturated carbon	-1.145
O=S(=O)(O)OCc1ccccc1 + ClCl ⇌ O=S(=O)(O)OCc1cccc(Cl)c1 + Cl	chlorination of the aromatic ring	-1.231